Electron affinities of radicals (computed, isolated molecules, 298.15 K, ±0.02 eV):

radical	anion	electron affinity (eV)
[O]C(=O)CN=CCS	O=C([O-])CN=CCS	3.845
O=C(O)[CH]N=CCS	O=C(O)[CH-]N=CCS	2.261
O=C(O)CN=CC[S]	O=C(O)CN=CC[S-]	2.873